Calculated reaction enthalpies from bond strengths (isolated molecules, 298.15 K, bond dissociation enthalpies in kJ/mol, from a machine-learned potential, ±2 kJ/mol)

CC(C)(C)CC(=O)C(=O)O + Cl (hydrogen chloride) -> CC(C)(C)CC(=O)Cl + O=CO (formic acid)
Broken: C-C in CC(C)(C)CC(=O)C(=O)O 335.9, Cl-H in Cl (hydrogen chloride) 431.1
Formed: C-Cl in CC(C)(C)CC(=O)Cl 351.8, C-H in O=CO (formic acid) 411.6
ΔH = 767.0 - 763.4 = 3.6 kJ/mol